Deprotonation enthalpies, computed (gas phase, 298.15 K, machine-learned potential, ±0.5 kcal/mol):

COc1ccc(C(C)=CCC(C)=O)cc1

ion formed                      atom  deprotonation enthalpy (kcal/mol)
COc1ccc(C(C)=C[CH-]C(C)=O)cc1   C     346.6
[CH2-]C(=O)CC=C(C)c1ccc(OC)cc1  C     364.2

COc1ccc(C(C)=CO)cc1

ion formed              atom  deprotonation enthalpy (kcal/mol)
COc1ccc(C(C)=C[O-])cc1  O     345.1

C#CC=C(C)O

ion formed     atom  deprotonation enthalpy (kcal/mol)
C#CC=C(C)[O-]  O     347.1
[C-]#CC=C(C)O  C     370.6

C#CC=C(O)CCCl

ion formed        atom  deprotonation enthalpy (kcal/mol)
C#CC=C([O-])CCCl  O     339.1
[C-]#CC=C(O)CCCl  C     364.9

C#CC=C(O)Cc1ccc(F)cc1

ion formed                atom  deprotonation enthalpy (kcal/mol)
C#CC=C([O-])Cc1ccc(F)cc1  O     339.8
[C-]#CC=C(O)Cc1ccc(F)cc1  C     367.4

C#CCC(O)=CCOC

ion formed        atom  deprotonation enthalpy (kcal/mol)
C#CCC([O-])=CCOC  O     348.0
[C-]#CCC(O)=CCOC  C     366.7

C#CCC(O)=C[Si](C)(C)C

ion formed                atom  deprotonation enthalpy (kcal/mol)
C#CCC([O-])=C[Si](C)(C)C  O     341.1
[C-]#CCC(O)=C[Si](C)(C)C  C     362.7

C#CCC=C(O)Cc1ccc(OC)cc1

ion formed                  atom  deprotonation enthalpy (kcal/mol)
C#CCC=C([O-])Cc1ccc(OC)cc1  O     347.0
[C-]#CCC=C(O)Cc1ccc(OC)cc1  C     366.4

C#CCCC(O)=CC(F)F

ion formed           atom  deprotonation enthalpy (kcal/mol)
C#CCCC([O-])=CC(F)F  O     335.5
[C-]#CCCC(O)=CC(F)F  C     358.8